# Geometry and vibrations of O=C(Nc1ncon1)[C@@H]1NCCC[C@@H]1CCO, C10H16N4O3 (calculated, isolated molecules, Å, at the energy minimum)

33
O=C(Nc1ncon1)[C@@H]1NCCC[C@@H]1CCO C10H16N4O3
H 0.1123 1.2865 -3.0078
C -0.2386 2.0572 -2.3164
C -1.5512 1.5960 -1.6931
C 1.7196 -0.0490 -0.9580
N -1.3824 0.4370 -0.8104
H 3.6879 0.8230 -0.9299
H -2.2230 -0.8456 0.7021
O 3.4032 -0.1644 0.8169
C 0.9825 1.1250 -0.2933
C -1.7258 -2.1981 2.1534
H 1.2753 -1.0062 -0.6693
C -0.3126 -0.4189 1.2311
H 1.7741 2.5636 -1.6951
H 2.5910 -0.4617 1.2448
H -0.4045 2.9581 -2.9091
H -0.7996 1.5782 0.7992
H -1.9811 2.3997 -1.0902
N -1.4841 -1.1202 1.3353
H -3.5250 -4.5123 3.2294
O -1.6389 -3.7686 3.5676
C -0.3973 0.7298 0.2314
N -2.9478 -2.8279 2.0648
C 0.8128 2.3188 -1.2396
H -1.0380 -0.3397 -1.3687
H 1.5742 1.4430 0.5661
H 0.5101 3.1929 -0.6557
H 3.6699 -0.9338 -1.0770
O 0.6808 -0.6662 1.8809
C -2.8098 -3.7589 2.9481
H -2.2812 1.3385 -2.4594
C 3.1917 -0.0857 -0.5786
H 1.6466 0.0090 -2.0463
N -0.8911 -2.6990 3.0267

Harmonic vibrations (cm^-1): 34, 44, 63, 86, 92, 102, 133, 181, 200, 228, 245, 280, 323, 347, 361, 386, 429, 435, 478, 500, 527, 596, 610, 669, 708, 756, 767, 790, 819, 848, 859, 870, 904, 911, 916, 942, 962, 973, 987, 1014, 1033, 1056, 1063, 1101, 1104, 1129, 1144, 1166, 1168, 1195, 1204, 1246, 1261, 1270, 1286, 1301, 1317, 1344, 1350, 1355, 1369, 1375, 1386, 1388, 1397, 1421, 1456, 1483, 1489, 1492, 1500, 1504, 1515, 1532, 1589, 1628, 1770, 3004, 3011, 3020, 3024, 3030, 3036, 3048, 3068, 3073, 3075, 3083, 3098, 3277, 3465, 3554, 3743
Zero-point energy: 173.5 kcal/mol
Entropy at 298.15 K (vibrations below 60 cm^-1 counted as 60): 524.6 J/(mol K)
Rotational constants (GHz): 0.794, 0.272, 0.214